# Computed conformers (isolated molecules, atoms numbered as in the SMILES, hydrogens last, from a machine-learned potential, ±0.1 kcal/mol)

## FN1CCOCC1

| conformer | shape | energy above the lowest (kcal/mol) |
| --- | --- | --- |
| 1 | F1 on N2 equatorial | 0.00 |
| 2 | F1 on N2 axial | 1.32 |

## N#C[C@@H]1CN(C(F)(F)F)CCO1

| conformer | shape | energy above the lowest (kcal/mol) |
| --- | --- | --- |
| 1 | C4-N5-C6-F7 -64°; C2 on C3 equatorial; C6 on N5 equatorial | 0.00 |
| 2 | C4-N5-C6-F7 67°; C2 on C3 equatorial; C6 on N5 axial | 1.82 |
| 3 | C4-N5-C6-F7 70° | 6.24 |
| 4 | C4-N5-C6-F7 -178° | 6.32 |
| 5 | C4-N5-C6-F7 171° | 6.86 |

## N#C[C@@H]1CN(CO)CCO1

| conformer | shape | energy above the lowest (kcal/mol) |
| --- | --- | --- |
| 1 | C4-N5-C6-O7 -67°; N5-C6-O7-H16 -55°; C2 on C3 axial; C6 on N5 equatorial | 0.00 |
| 2 | C4-N5-C6-O7 60°; N5-C6-O7-H16 79°; C2 on C3 axial; C6 on N5 equatorial | 0.18 |
| 3 | C4-N5-C6-O7 63°; N5-C6-O7-H16 180°; C2 on C3 axial; C6 on N5 equatorial | 0.71 |
| 4 | C4-N5-C6-O7 67°; N5-C6-O7-H16 -178°; C2 on C3 equatorial; C6 on N5 axial | 2.47 |
| 5 | C4-N5-C6-O7 -160°; N5-C6-O7-H16 51°; C2 on C3 equatorial; C6 on N5 axial | 3.64 |